Conformers, computed (gas phase, atoms numbered as in the SMILES, hydrogens last, from a machine-learned potential, ±0.1 kcal/mol)

C=C(C)[C@@H](N)C(=O)NCc1cccs1:

{"conformer": "1", "shape": "C1-C2-C4-N5 -19°; C2-C4-N5-H21 -166°; C2-C4-C6-O7 77°; C4-C6-N8-C9 167°; C6-N8-C9-C10 -81°", "energy_above_the_lowest_kcal_per_mol": 0.00}
{"conformer": "2", "shape": "C1-C2-C4-N5 116°; C2-C4-N5-H21 -165°; C2-C4-C6-O7 75°; C4-C6-N8-C9 165°; C6-N8-C9-C10 -77°", "energy_above_the_lowest_kcal_per_mol": 0.10}
{"conformer": "3", "shape": "C1-C2-C4-N5 -19°; C2-C4-N5-H21 -167°; C2-C4-C6-O7 79°; C4-C6-N8-C9 177°; C6-N8-C9-C10 143°", "energy_above_the_lowest_kcal_per_mol": 0.41}
{"conformer": "4", "shape": "C1-C2-C4-N5 108°; C2-C4-N5-H21 -69°; C2-C4-C6-O7 39°; C4-C6-N8-C9 -172°; C6-N8-C9-C10 81°", "energy_above_the_lowest_kcal_per_mol": 1.29}
{"conformer": "5", "shape": "C1-C2-C4-N5 119°; C2-C4-N5-H21 -165°; C2-C4-C6-O7 76°; C4-C6-N8-C9 178°; C6-N8-C9-C10 149°", "energy_above_the_lowest_kcal_per_mol": 1.47}

C=C(C)CNC(=O)[C@@H](N)C(=O)OC:

{"conformer": "1", "shape": "C1-C2-C4-N5 121°; C2-C4-N5-C6 99°; C4-N5-C6-O7 4°; N5-C6-C8-N9 19°; C6-C8-N9-H23 -156°; hydrogen bond N5-H···N9 2.14 Å", "energy_above_the_lowest_kcal_per_mol": 0.00}
{"conformer": "2", "shape": "C1-C2-C4-N5 -4°; C2-C4-N5-C6 102°; C4-N5-C6-O7 4°; N5-C6-C8-N9 20°; C6-C8-N9-H23 88°; hydrogen bond N5-H···N9 2.14 Å", "energy_above_the_lowest_kcal_per_mol": 0.56}
{"conformer": "3", "shape": "C1-C2-C4-N5 120°; C2-C4-N5-C6 102°; C4-N5-C6-O7 3°; N5-C6-C8-N9 -171°; C6-C8-N9-H23 87°; hydrogen bond N5-H···O11 2.12 Å", "energy_above_the_lowest_kcal_per_mol": 1.31}
{"conformer": "4", "shape": "C1-C2-C4-N5 2°; C2-C4-N5-C6 -103°; C4-N5-C6-O7 -8°; N5-C6-C8-N9 -178°; C6-C8-N9-H23 82°; hydrogen bond N5-H···O11 2.14 Å", "energy_above_the_lowest_kcal_per_mol": 1.38}

C=C(C)CNC(=O)[C@@H](N)C(C)(C)C:

{"conformer": "1", "shape": "C1-C2-C4-N5 -3°; C2-C4-N5-C6 124°; C4-N5-C6-O7 0°; N5-C6-C8-N9 -20°; C6-C8-N9-H23 -68°", "energy_above_the_lowest_kcal_per_mol": 0.00}
{"conformer": "2", "shape": "C1-C2-C4-N5 119°; C2-C4-N5-C6 140°; C4-N5-C6-O7 0°; N5-C6-C8-N9 -20°; C6-C8-N9-H23 175°", "energy_above_the_lowest_kcal_per_mol": 0.09}
{"conformer": "3", "shape": "C1-C2-C4-N5 -110°; C2-C4-N5-C6 87°; C4-N5-C6-O7 9°; N5-C6-C8-N9 -21°; C6-C8-N9-H23 -66°", "energy_above_the_lowest_kcal_per_mol": 0.13}
{"conformer": "4", "shape": "C1-C2-C4-N5 -3°; C2-C4-N5-C6 99°; C4-N5-C6-O7 1°; N5-C6-C8-N9 7°; C6-C8-N9-H23 88°; hydrogen bond N5-H···N9 2.07 Å", "energy_above_the_lowest_kcal_per_mol": 0.74}
{"conformer": "5", "shape": "C1-C2-C4-N5 118°; C2-C4-N5-C6 115°; C4-N5-C6-O7 -3°; N5-C6-C8-N9 137°; C6-C8-N9-H23 42°", "energy_above_the_lowest_kcal_per_mol": 0.76}